Electron affinities of radicals, calculated (gas phase, 298.15 K, machine-learned potential, ±3 kJ/mol)

radical                              anion                                 electron affinity (kJ/mol)
COc1nc(C[O])cc(Cc2ccccc2)n1          COc1nc(C[O-])cc(Cc2ccccc2)n1          237.4
[CH2]C(=O)c1cc(Cl)nc(OC)n1           [CH2-]C(=O)c1cc(Cl)nc(OC)n1           244.5
[CH2]S(=O)(=O)c1cc(OC)nc(OC(C)=O)n1  [CH2-]S(=O)(=O)c1cc(OC)nc(OC(C)=O)n1  258.4
[CH2]C(=O)Oc1nc(OC)cc(S(C)(=O)=O)n1  [CH2-]C(=O)Oc1nc(OC)cc(S(C)(=O)=O)n1  263.1
COc1cc(SC)nc([S])n1                  COc1cc(SC)nc([S-])n1                  283.1